**Enthalpies of homolysis (calculated, gas phase, 298.15 K, some bonds left out, ±0.4 kcal/mol)**

C#CC1=NNCC1:

| bond | radicals formed | enthalpy of homolysis (kcal/mol) |
| --- | --- | --- |
| C-C | [C]#C + [C]1=NNCC1 | 139.2 |
| C-H | [C]#CC1=NNCC1 + [H] | 124.5 |
| C-H | C#CC1=NN[CH]C1 + [H] | 88.9 |
| N-H | C#CC1=N[N]CC1 + [H] | 84.0 |
| C-H | C#CC1=NNC[CH]1 + [H] | 82.5 |

NNc1nnno1:

| bond | radicals formed | enthalpy of homolysis (kcal/mol) |
| --- | --- | --- |
| N-H | [NH]Nc1nnno1 + [H] | 86.1 |
| N-H | N[N]c1nnno1 + [H] | 78.9 |
| N-N | [NH2] + [NH]c1nnno1 | 64.9 |

Cc1cocc1CCO:

| bond | radicals formed | enthalpy of homolysis (kcal/mol) |
| --- | --- | --- |
| C-H | Cc1co[c]c1CCO + [H] | 119.7 |
| C-H | Cc1[c]occ1CCO + [H] | 119.6 |
| C-C | Cc1[c]coc1 + [CH2]CO | 111.3 |
| C-C | [CH3] + OCCc1[c]coc1 | 111.1 |
| O-H | Cc1cocc1CC[O] + [H] | 106.3 |
| C-O | [CH2]Cc1cocc1C + [OH] | 95.6 |
| C-H | Cc1cocc1C[CH]O + [H] | 94.8 |
| C-H | [CH2]c1cocc1CCO + [H] | 90.4 |
| C-H | Cc1cocc1[CH]CO + [H] | 90.1 |
| C-C | [CH2]c1cocc1C + [CH2]O | 76.2 |

O=C(O)C(=O)C1CO1:

| bond | radicals formed | enthalpy of homolysis (kcal/mol) |
| --- | --- | --- |
| C-O | O=[C]C(=O)C1CO1 + [OH] | 105.6 |
| C-H | O=C(O)C(=O)C1[CH]O1 + [H] | 104.5 |
| C-H | O=C(O)C(=O)[C]1CO1 + [H] | 92.7 |
| C-C | O=[C]C(=O)O + [CH]1CO1 | 89.8 |
| C-C | O=[C]O + O=[C]C1CO1 | 80.1 |